**Isomers (computed, isolated molecules, 298.15 K, ±1.1 kJ/mol)**

C3H4N2O5:

isomer: enthalpy above the lowest of these (kJ/mol)
- O=C(C[N+](=O)[O-])O/N=C/O: 13
- O=C(C[N+](=O)[O-])O/N=C\O: 0

C17H24N2O2:

- CC[C@](O)(C#C[C@]1(C(C)(C)C)CCCO1)c1cnccn1: 0
- CC[C@](O)(C#C[C@@]1(C(C)(C)C)CCCO1)c1cnccn1: 1